**Computed enthalpies of isomers (isolated molecules, 298.15 K)**

C7H9NO3S (±0.2 kcal/mol)

isomer: relative enthalpy (kcal/mol)
CS(=O)(=O)[C@H]1N[C@H]1c1ccco1: 2.1
CS(=O)(=O)[C@H]1N[C@@H]1c1ccco1: 0.0

C6H7NO5 (±0.5 kcal/mol)

CC#CCOC(=O)OC[N+](=O)[O-]: 131.0
CC(=O)CC(=O)C(=O)C[N+](=O)[O-]: 106.4
CC(=O)/C=C/C(=O)OC[N+](=O)[O-]: 105.2
CC(=O)[C@H]1C[C@H]([N+](=O)[O-])OC1=O: 87.0
CC(=O)O/C=N\OC(=O)CC=O: 71.0
COC(=O)[C@H]1C(=O)N[C@@H]1C(=O)O: 25.6
CC(=O)O[C@](O)(C#N)CC(=O)O: 20.9
NC(=O)[C@H]1C[C@H](C(=O)O)C(=O)O1: 0.0

C13H26N4O (±0.3 kcal/mol)

CO[C@H]1[C@H]2CN[C@@H]3CNCC[C@]32CCN1CCN: 24.8
CO[C@H]1[C@@H]2CN[C@H]3CNCC[C@]23CCN1CCN: 23.8
CO[C@H]1[C@H]2CN[C@H]3CNCC[C@@]32CCN1CCN: 1.4
CO[C@H]1[C@H]2CN[C@@H]3CNCC[C@@]32CCN1CCN: 0.0